Calculated conformers of O=C(O)[C@@]12C[C@H](C(F)(F)F)[C@H]1CCN2 (gas phase, atoms numbered as in the SMILES, hydrogens last, machine-learned potential, ±0.004 eV)

| conformer | shape | relative energy (eV) |
| --- | --- | --- |
| 1 | O1-C2-O3-H15 -178°; O1-C2-C4-C5 -48°; C5-C6-C7-F8 -51°; hydrogen bond O3-H···N14 1.84 Å | 0.000 |
| 2 | O1-C2-O3-H15 1°; O1-C2-C4-C5 154°; C5-C6-C7-F8 -50° | 0.021 |
| 3 | O1-C2-O3-H15 0°; O1-C2-C4-C5 -18°; C5-C6-C7-F8 -169° | 0.025 |
| 4 | O1-C2-O3-H15 -1°; O1-C2-C4-C5 -93°; C5-C6-C7-F8 -51° | 0.185 |